## Computed reaction thermochemistry (isolated molecules, 298.15 K, ±3 kJ/mol)

| reaction | type | ΔH (kJ/mol) |
| --- | --- | --- |
| C#CC1CN(C(C)=O)CCO1 + ClCl (chlorine) = C#CC1CN(C(C)=O)C(Cl)CO1 + Cl (hydrogen chloride) | chlorination of a saturated carbon | -133.4 |
| C#CC1CN(C(C)=O)CCO1 + [H][H] (hydrogen) = C=CC1CN(C(C)=O)CCO1 | hydrogenation of the C#C bond to C=C | -181.2 |
| C#CC1CN(C(C)C)CCO1 + [H][H] (hydrogen) = C=CC1CN(C(C)C)CCO1 | hydrogenation of the C#C bond to C=C | -179.8 |
| C#CC1CN(C(C)C)CCO1 + C (methane) = C#C (acetylene) + CC1CN(C(C)C)CCO1 | exchange of groups with methane | 10.8 |
| C#CC1CN(C(N)=O)CCO1 + O (water) = C#CC1CN(C(=O)O)CCO1 + N (ammonia) | hydrolysis of the C(=O)-N bond | -6.9 |
| C#CC1CN(C(N)=O)CCO1 + ClCl (chlorine) = C#CC1OCCN(C(N)=O)C1Cl + Cl (hydrogen chloride) | chlorination of a saturated carbon | -135.0 |
| C#CC1CN(C2CC2)CCO1 + ClCl (chlorine) = C#CC1(Cl)CN(C2CC2)CCO1 + Cl (hydrogen chloride) | chlorination of a saturated carbon | -125.7 |
| C#CC1CN(C2CC2)CCO1 + C (methane) = C#C (acetylene) + CC1CN(C2CC2)CCO1 | exchange of groups with methane | 10.1 |